## Calculated reaction energies (gas phase, 298.15 K, ±0.8 kcal/mol)

reaction: type; heat of reaction (kcal/mol); Gibbs energy of reaction (kcal/mol)
C#Cc1cccc(C=CC)c1 + COC(C)=O -> C#Cc1cccc(C=CCC(=O)OC)c1 + C: reverse of the exchange of groups with methane; -1.5; 1.9
C#Cc1ccc(Cl)c(C=CCC(C)(C)C)c1 + Cl -> C#Cc1cccc(C=CCC(C)(C)C)c1 + ClCl: reverse of the chlorination of the aromatic ring; 28.9; 28.1
C#Cc1cccc(C=CCCC)c1 + CC -> C#Cc1cccc(C=CCC(C)C)c1 + C: reverse of the exchange of groups with methane; -4.7; -3.3
C#Cc1cccc(CC(Br)CC=O)c1 -> C#Cc1cccc(C=CCC=O)c1 + Br: reverse of the addition of hydrogen bromide to the C=C bond; 15.7; 3.7
C#Cc1cccc(C(Cl)CCCN)c1 -> C#Cc1cccc(C=CCCN)c1 + Cl: reverse of the addition of hydrogen chloride to the C=C bond; 11.9; 0.6
C#Cc1cccc(C=CCC(O)Cl)c1 + Cl -> C#Cc1cccc(C=CCCO)c1 + ClCl: reverse of the chlorination of a saturated carbon; 34.6; 33.5
C#Cc1cccc(CC(Br)CCl)c1 -> C#Cc1cccc(C=CCCl)c1 + Br: reverse of the addition of hydrogen bromide to the C=C bond; 16.1; 4.2
C#Cc1cccc(CC(O)CNC(C)=O)c1 -> C#Cc1cccc(C=CCNC(C)=O)c1 + O: reverse of the addition of water to the C=C bond; 12.5; -0.2
C#Cc1ccc([N+](=O)[O-])c(C=CCO)c1 + O -> C#Cc1cccc(C=CCO)c1 + O[N+](=O)[O-]: reverse of the nitration of the aromatic ring with nitric acid; 26.4; 24.8
C#Cc1cc(Cl)cc(C=CCS)c1 + Cl -> C#Cc1cccc(C=CCS)c1 + ClCl: reverse of the chlorination of the aromatic ring; 28.9; 28.4
C#Cc1cccc(CC(O)C[N+](=O)[O-])c1 -> C#Cc1cccc(C=CC[N+](=O)[O-])c1 + O: reverse of the addition of water to the C=C bond; 10.8; -1.2
C#Cc1cccc(CC(O)Cc2ccccc2)c1 -> C#Cc1cccc(C=CCc2ccccc2)c1 + O: reverse of the addition of water to the C=C bond; 10.1; -1.6